## Isomers, calculated (isolated molecules, 298.15 K)

### C8H11BO2S (±0.9 kJ/mol)

isomer: relative enthalpy (kJ/mol)
OB(O)[C@@H]1CC[C@@H]1c1cccs1: 0
OB(O)[C@@H]1CC[C@H]1c1cccs1: 0

### C9H12O3 (±0.9 kJ/mol)

CC(=O)[C@@H]1C=CCC[C@@H]1C(=O)O: 5
CC(=O)[C@@H]1C=CCC[C@H]1C(=O)O: 0

### C19H30N4 (±1.4 kJ/mol)

c1cc(NC[C@@H]2CN[C@@H]3CCC[C@]34CCCCCC[C@@H]24)ncn1: 33
c1cc(NC[C@@H]2CN[C@@H]3CCC[C@]34CCCCCC[C@H]24)ncn1: 28
c1cc(NC[C@@H]2CN[C@@H]3CCC[C@@]34CCCCCC[C@@H]24)ncn1: 4
c1cc(NC[C@@H]2CN[C@@H]3CCC[C@@]34CCCCCC[C@H]24)ncn1: 0

### C10H16O3 (±1 kJ/mol)

COC[C@@H]1C=CCC[C@@H]1OC(C)=O: 3
COC[C@@H]1C=CCC[C@H]1OC(C)=O: 0

### C5H9NO2S (±0.8 kJ/mol)

CS(=O)(=O)/C=C\C=C/N: 15
CS(=O)(=O)/C=C\C=C\N: 7
CS(=O)(=O)/C=C/C=C\N: 3
CS(=O)(=O)/C=C/C=C/N: 0

### C10H14O4 (±3 kJ/mol)

CC(=O)CCOCOCc1ccco1: 32
COc1ccc(COCOCO)cc1: 1
OCCOCOCOc1ccccc1: 0

### C19H23BrOS2 (±1.4 kJ/mol)

CC(C)(C)[C@@H]1C[C@H](Br)[C@@](O)(Sc2cccc3ccccc23)CS1: 3
CC(C)(C)[C@@H]1C[C@@H](Br)[C@](O)(Sc2cccc3ccccc23)CS1: 2
CC(C)(C)[C@@H]1C[C@@H](Br)[C@@](O)(Sc2cccc3ccccc23)CS1: 0

### C11H14ClNO3S (±1.1 kJ/mol)

C[C@@H]1OCC[C@H](Cl)[C@@H]1S(=O)(=O)c1cccnc1: 17
C[C@@H]1OCC[C@H](Cl)[C@H]1S(=O)(=O)c1cccnc1: 5
C[C@@H]1OCC[C@@H](Cl)[C@@H]1S(=O)(=O)c1cccnc1: 4
C[C@@H]1OCC[C@@H](Cl)[C@H]1S(=O)(=O)c1cccnc1: 0